Acidities of C#CCc1ccncn1 (computed, isolated molecules, 298.15 K, from a machine-learned potential, ±0.5 kcal/mol)

| ion formed | atom | deprotonation enthalpy (kcal/mol) |
| --- | --- | --- |
| [C-]#CCc1ccncn1 | C | 370.2 |